**Tautomeric equilibria, calculated (isolated molecules, 298.15 K, from a machine-learned potential, ±0.3 kcal/mol)**

| tautomer A | tautomer B | ΔH (A to B) (kcal/mol) | ΔG (A to B) (kcal/mol) |
| --- | --- | --- | --- |
| N=C(O)CSCO | NC(=O)CSCO | -13.0 | -12.7 |
| NC(O)=CSCO | NC(=O)CSCO | -19.1 | -19.5 |
| CC1CCCC=C1O | CC1CCCCC1=O | -10.7 | -10.8 |
| CC1=C(O)CCCC1 | CC1CCCCC1=O | -9.6 | -9.1 |
| C=C(O)SCS(C)=O | CC(=O)SCS(C)=O | -14.3 | -15.7 |
| OC(O)=C1C=C1 | O=C(O)C1C=C1 | -40.4 | -40.4 |